**Conformers (computed, gas phase, atoms numbered as in the SMILES, hydrogens last, ±0.4 kJ/mol)**

CN(C)[C@H]1N[C@@H](Cc2nsc(F)n2)N[C@H]2NC[C@H]([N+](=O)[O-])[C@]21N

conformer,shape,ΔE (kJ/mol)
1,C1-N2-C4-N5 89°; N5-C6-C7-C8 74°; C6-C7-C8-N9 -72°; C17-C18-N19-O20 -41°; C18-C22-N23-H41 -46°; N2 on C4 equatorial; C7 on C6 equatorial; N16 on C15 equatorial; C18 on C22 axial; N23 on C22 equatorial; hydrogen bond N5-H···N9 2.28 Å,0.00
2,C1-N2-C4-N5 87°; N5-C6-C7-C8 -166°; C6-C7-C8-N9 122°; C17-C18-N19-O20 140°; C18-C22-N23-H41 -47°; N2 on C4 equatorial; C7 on C6 equatorial; N16 on C15 equatorial; C18 on C22 axial; N23 on C22 equatorial; hydrogen bond N14-H···N13 2.21 Å,1.91
3,C1-N2-C4-N5 -41°; N5-C6-C7-C8 -175°; C6-C7-C8-N9 -4°; C17-C18-N19-O20 -134°; C18-C22-N23-H41 75°; N2 on C4 equatorial; C7 on C6 equatorial; N16 on C15 equatorial; C18 on C22 axial; N23 on C22 equatorial; hydrogen bond N23-H···O20 2.16 Å,11.73
4,C1-N2-C4-N5 51°; N5-C6-C7-C8 -176°; C6-C7-C8-N9 -88°; C17-C18-N19-O20 -52°; C18-C22-N23-H41 -62°; hydrogen bond N5-H···N16 2.28 Å; hydrogen bond N23-H···O20 2.24 Å,13.98

Cc1ccc(C=C=CC=O)cc1

conformer,shape,ΔE (kJ/mol)
1,C4-C5-C6-C7 1°; C7-C8-C9-O10 179°,0.00
2,C4-C5-C6-C7 1°; C7-C8-C9-O10 179°,0.02
3,C4-C5-C6-C7 -4°; C7-C8-C9-O10 -1°,13.28

COC(=O)[C@H](O)CO

conformer,shape,ΔE (kJ/mol)
1,C1-O2-C3-O4 2°; O2-C3-C5-O6 178°; C3-C5-O6-H13 8°; C3-C5-C7-O8 58°; C5-C7-O8-H16 56°; hydrogen bond O6-H···O4 2.04 Å,0.00
2,C1-O2-C3-O4 0°; O2-C3-C5-O6 -176°; C3-C5-O6-H13 -6°; C3-C5-C7-O8 175°; C5-C7-O8-H16 -52°; hydrogen bond O6-H···O4 2.06 Å,3.65
3,C1-O2-C3-O4 -1°; O2-C3-C5-O6 175°; C3-C5-O6-H13 6°; C3-C5-C7-O8 -76°; C5-C7-O8-H16 58°; hydrogen bond O6-H···O4 2.06 Å,9.49
4,C1-O2-C3-O4 -2°; O2-C3-C5-O6 -89°; C3-C5-O6-H13 -86°; C3-C5-C7-O8 69°; C5-C7-O8-H16 -64°; hydrogen bond O6-H···O8 2.19 Å; hydrogen bond O8-H···O4 2.08 Å,9.58
5,C1-O2-C3-O4 -1°; O2-C3-C5-O6 -3°; C3-C5-O6-H13 16°; C3-C5-C7-O8 65°; C5-C7-O8-H16 55°,11.12

C=C(C)COCc1ccc(N)cc1

conformer,shape,ΔE (kJ/mol)
1,C1-C2-C4-O5 -126°; C2-C4-O5-C6 65°; C4-O5-C6-C7 64°; O5-C6-C7-C8 -123°; C9-C10-N11-H25 -27°,0.00
2,C1-C2-C4-O5 -125°; C2-C4-O5-C6 -171°; C4-O5-C6-C7 69°; O5-C6-C7-C8 50°; C9-C10-N11-H25 -157°,3.66
3,C1-C2-C4-O5 -125°; C2-C4-O5-C6 -178°; C4-O5-C6-C7 -67°; O5-C6-C7-C8 -49°; C9-C10-N11-H25 -156°,4.04
4,C1-C2-C4-O5 1°; C2-C4-O5-C6 -178°; C4-O5-C6-C7 69°; O5-C6-C7-C8 41°; C9-C10-N11-H25 26°,4.42
5,C1-C2-C4-O5 -128°; C2-C4-O5-C6 68°; C4-O5-C6-C7 178°; O5-C6-C7-C8 -32°; C9-C10-N11-H25 -27°,5.61

N#C/C=N/C(=O)CCc1ccccc1

conformer,shape,ΔE (kJ/mol)
1,C3-N4-C5-O6 75°; N4-C5-C7-C8 118°; C5-C7-C8-C9 -55°; C7-C8-C9-C10 -70°,0.00
2,C3-N4-C5-O6 -64°; N4-C5-C7-C8 -46°; C5-C7-C8-C9 -49°; C7-C8-C9-C10 138°,3.23

N#C/C=N\C(=O)CCc1ccccc1

conformer,shape,ΔE (kJ/mol)
1,C3-N4-C5-O6 -63°; N4-C5-C7-C8 -155°; C5-C7-C8-C9 73°; C7-C8-C9-C10 86°,0.00
2,C3-N4-C5-O6 -85°; N4-C5-C7-C8 157°; C5-C7-C8-C9 -73°; C7-C8-C9-C10 -80°,1.74
3,C3-N4-C5-O6 86°; N4-C5-C7-C8 -176°; C5-C7-C8-C9 -179°; C7-C8-C9-C10 -94°,1.81
4,C3-N4-C5-O6 -53°; N4-C5-C7-C8 -110°; C5-C7-C8-C9 66°; C7-C8-C9-C10 -109°,2.84
5,C3-N4-C5-O6 72°; N4-C5-C7-C8 -85°; C5-C7-C8-C9 -180°; C7-C8-C9-C10 88°,6.92